# Tautomeric equilibria, computed (gas phase, 298.15 K, ±2 kJ/mol)

tautomer A: tautomer B, ΔH (A to B) (kJ/mol), ΔG (A to B) (kJ/mol), B at equilibrium (%)
O=C(OC=C(O)O)C(O)C1CC1: O=C(O)COC(=O)C(O)C1CC1, -109.9, -105.2, >99
OC(O)=COC(O)=C(O)C1CC1: O=C(O)COC(=O)C(O)C1CC1, -211.3, -208.5, >99
O=C(O)COC(O)C(=O)C1CC1: O=C(O)COC(=O)C(O)C1CC1, -39.3, -38.2, >99
O=C(C1CC1)C(O)OC=C(O)O: O=C(O)COC(=O)C(O)C1CC1, -136.0, -136.7, >99
OC(O)=COC(O)=C(O)O: O=C(O)COC(=O)C(O)O, -223.0, -219.5, >99
O=C(O)COC(O)C(=O)O: O=C(O)COC(=O)C(O)O, 2.3, 0.8, 42
O=C(OC=C(O)O)C(O)O: O=C(O)COC(=O)C(O)O, -106.5, -104.0, >99
O=C(O)C(O)OC=C(O)O: O=C(O)COC(=O)C(O)O, -98.2, -97.3, >99